Calculated isomers (gas phase, 298.15 K):

C16H22F3N3O2 (±0.015 eV)

isomer                                                               ΔH relative to the lowest isomer listed (eV)
N#C[C@@H]1OCC[C@@H]2NCN(/C=C\[C@H]3CCCOC3)[C@@H](C(F)(F)F)[C@H]21    0.000
N#C[C@@H]1OCC[C@@H]2NCN(/C=C\[C@@H]3CCCOC3)[C@@H](C(F)(F)F)[C@@H]21  0.014
N#C[C@@H]1OCC[C@H]2NCN(/C=C/[C@H]3CCCOC3)[C@@H](C(F)(F)F)[C@@H]12    0.113

C10H12O2 (±0.01 eV)

isomer               ΔH relative to the lowest isomer listed (eV)
OCC/C=C/c1cccc(O)c1  0.000
OCC/C=C\c1cccc(O)c1  0.054

C8H8O2 (±0.02 eV)

isomer                     ΔH relative to the lowest isomer listed (eV)
O=CCOc1ccccc1              0.000
C=CCC(=O)c1ccco1           0.507
C=CC(=O)Cc1ccco1           0.534
C#CC[C@@H](O)c1ccco1       1.682
CC#CC(=C=O)CC(C)=O         1.690
C#C[C@@H](O)/C=C/C(=O)C=C  2.473
C#C[C@@H](O)C(=O)CC#CC     2.846
CC#CC(=C=O)C[C@@H]1CO1     2.903

C8H6O2 (±0.009 eV)

isomer                         ΔH relative to the lowest isomer listed (eV)
C#C[C@@H]1C[C@@H](C#C)C(=O)O1  0.000
C#C[C@@H]1C[C@H](C#C)C(=O)O1   0.024

C8H15FN2O (±0.01 eV)

isomer                         ΔH relative to the lowest isomer listed (eV)
O/N=C/[C@@H]1CCC[C@@H](F)CCN1  0.000
O/N=C/[C@@H]1CCC[C@H](F)CCN1   0.044
O/N=C\[C@@H]1CCC[C@H](F)CCN1   0.113
O/N=C\[C@@H]1CCC[C@@H](F)CCN1  0.168

C10H9ClO3 (±0.01 eV)

isomer                          ΔH relative to the lowest isomer listed (eV)
O=C(Cl)/C=C/[C@@H](O)Oc1ccccc1  0.000
O=C(Cl)/C=C\[C@@H](O)Oc1ccccc1  0.108